**Calculated bond strengths (gas phase, 298.15 K, machine-learned potential, ±2 kJ/mol)**

COc1ccc(OC(=O)CC(=O)O)cc1

bond,radicals formed,bond dissociation enthalpy (kJ/mol)
C-O,methyl radical ([CH3]) + [O]c1ccc(OC(=O)CC(=O)O)cc1,268.4
C-O,methoxy radical (C[O]) + O=C(O)CC(=O)Oc1cc[c]cc1,426.4
C-O,COc1cc[c]cc1 + [O]C(=O)CC(=O)O,430.4
C-O,COc1ccc([O])cc1 + O=[C]CC(=O)O,306.9
C-C,COc1ccc(O[C]=O)cc1 + [CH2]C(=O)O,362.0
C-C,[CH2]C(=O)Oc1ccc(OC)cc1 + O=[C]O,362.8
C-O,COc1ccc(OC(=O)C[C]=O)cc1 + hydroxyl radical ([OH]),457.8
C-H,[CH2]Oc1ccc(OC(=O)CC(=O)O)cc1 + hydrogen atom ([H]),409.0
C-H,COc1[c]cc(OC(=O)CC(=O)O)cc1 + hydrogen atom ([H]),472.4
C-H,COc1c[c]c(OC(=O)CC(=O)O)cc1 + hydrogen atom ([H]),479.7
C-H,COc1ccc(OC(=O)[CH]C(=O)O)cc1 + hydrogen atom ([H]),389.6
O-H,COc1ccc(OC(=O)CC([O])=O)cc1 + hydrogen atom ([H]),463.8

CC(O)(C#N)c1ccc(C#N)cc1

bond,radicals formed,bond dissociation enthalpy (kJ/mol)
C-C,methyl radical ([CH3]) + N#C[C](O)c1ccc(C#N)cc1,287.4
C-O,C[C](C#N)c1ccc(C#N)cc1 + hydroxyl radical ([OH]),313.9
C-C,C[C](O)c1ccc(C#N)cc1 + [C]#N,411.3
C-C,C[C](O)C#N + N#Cc1cc[c]cc1,369.8
C-C,CC(O)(C#N)c1cc[c]cc1 + [C]#N,556.9
C-H,[CH2]C(O)(C#N)c1ccc(C#N)cc1 + hydrogen atom ([H]),436.1
O-H,CC([O])(C#N)c1ccc(C#N)cc1 + hydrogen atom ([H]),455.2
C-H,CC(O)(C#N)c1[c]cc(C#N)cc1 + hydrogen atom ([H]),477.7
C-H,CC(O)(C#N)c1c[c]c(C#N)cc1 + hydrogen atom ([H]),479.8

CN(CCl)C(=O)CC=O

bond,radicals formed,bond dissociation enthalpy (kJ/mol)
C-N,methyl radical ([CH3]) + O=CCC(=O)[N]CCl,391.1
C-N,C[N]C(=O)CC=O + [CH2]Cl,378.3
C-Cl,[CH2]N(C)C(=O)CC=O + chlorine atom ([Cl]),326.2
C-N,C[N]CCl + O=[C]CC=O,388.4
C-C,CN([C]=O)CCl + [CH2]C=O,327.5
C-C,[CH2]C(=O)N(C)CCl + formyl radical ([CH]=O),329.4
C-H,[CH2]N(CCl)C(=O)CC=O + hydrogen atom ([H]),399.2
C-H,CN([CH]Cl)C(=O)CC=O + hydrogen atom ([H]),401.6
C-H,CN(CCl)C(=O)[CH]C=O + hydrogen atom ([H]),382.5
C-H,CN(CCl)C(=O)C[C]=O + hydrogen atom ([H]),374.9